Bond lengths and angles of Oc1cc2cccc(F)c2[nH]1, computed (gas phase, atoms numbered as in the SMILES, hydrogens last)

| bond | length (Å) |
| --- | --- |
| O1-C2 | 1.348 |
| C2:C3 | 1.366 |
| C3:C4 | 1.438 |
| C4:C5 | 1.400 |
| C5:C6 | 1.385 |
| C6:C7 | 1.405 |
| C7:C8 | 1.376 |
| C8-F9 | 1.348 |
| C8:C10 | 1.384 |
| C10:N11 | 1.376 |
| N11:C2 | 1.367 |
| C10:C4 | 1.410 |
| O1-H12 | 0.959 |
| C3-H13 | 1.076 |
| C5-H14 | 1.080 |
| C6-H15 | 1.080 |
| C7-H16 | 1.079 |
| N11-H17 | 1.002 |

| angle | value (degrees) |
| --- | --- |
| O1-C2-C3 | 132.7 |
| O1-C2-N11 | 116.3 |
| C3-C2-N11 | 111.1 |
| C2-C3-C4 | 106.1 |
| C3-C4-C5 | 134.4 |
| C3-C4-C10 | 106.6 |
| C5-C4-C10 | 119.0 |
| C4-C5-C6 | 118.9 |
| C5-C6-C7 | 121.7 |
| C6-C7-C8 | 119.2 |
| C7-C8-F9 | 121.1 |
| C7-C8-C10 | 120.1 |
| F9-C8-C10 | 118.8 |
| C8-C10-N11 | 130.7 |